## Heats of reaction, calculated (gas phase, 298.15 K, ±0.03 eV)

reaction	type	ΔH (eV)	ΔG (eV)
O=C(Cc1ccccc1)c1cccc(Br)c1 + hydroxylamine (NO) ⇌ ON=C(Cc1ccccc1)c1cccc(Br)c1 + water (O)	oxime formation	-0.468	-0.390
O=C(Cc1ccccc1)c1cccc(Br)c1 + methane (C) ⇌ ethylbenzene (CCc1ccccc1) + O=Cc1cccc(Br)c1	exchange of groups with methane	0.368	0.219
O=[N+]([O-])C1CC1Cc1ccccc1 + nitric acid (O[N+](=O)[O-]) ⇌ O=[N+]([O-])c1cccc(CC2CC2[N+](=O)[O-])c1 + water (O)	nitration of the aromatic ring with nitric acid	-1.278	-1.195
O=[N+]([O-])C1CC1Cc1ccccc1 + nitric acid (O[N+](=O)[O-]) ⇌ O=[N+]([O-])c1ccccc1CC1CC1[N+](=O)[O-] + water (O)	nitration of the aromatic ring with nitric acid	-1.204	-1.107
CC(=O)NCC(=N)OCS(C)(=O)=O + chlorine (ClCl) ⇌ CC(=O)NCC(=N)OCS(=O)(=O)CCl + hydrogen chloride (Cl)	chlorination of a saturated carbon	-1.012	-0.961
CC(=O)NCC(=N)OCS(C)(=O)=O + methane (C) ⇌ ethane (CC) + CS(=O)(=O)COC(=N)CNC=O	exchange of groups with methane	0.424	0.409
BCc1ccc(Cl)cc1 + nitric acid (O[N+](=O)[O-]) ⇌ BCc1ccc(Cl)c([N+](=O)[O-])c1 + water (O)	nitration of the aromatic ring with nitric acid	-0.994	-0.941
BCc1ccc(Cl)cc1 + methane (C) ⇌ BC + Cc1ccc(Cl)cc1	exchange of groups with methane	0.066	-0.054
COC(=O)C=CCCO + water (O) ⇌ COC(=O)C(O)CCCO	addition of water to the C=C bond	-0.368	0.146
COC(=O)C=CCCO + bromine (BrBr) ⇌ COC(=O)C(Br)C(Br)CCO	addition of bromine to the C=C bond	-1.038	-0.528
C=CCOC(=N)CC(F)(F)F + chlorine (ClCl) ⇌ C=CC(Cl)OC(=N)CC(F)(F)F + hydrogen chloride (Cl)	chlorination of a saturated carbon	-1.287	-1.247
C=CCOC(=N)CC(F)(F)F + water (O) ⇌ N=C(CC(F)(F)F)OCCCO	addition of water to the C=C bond	-0.559	-0.010
C#CCC(=O)C=CCC(=O)OC + 1,3-butadiene (C=CC=C) ⇌ C#CCC(=O)C1CC=CCC1CC(=O)OC	Diels-Alder reaction with 1,3-butadiene	-1.764	-1.053
C#CCC(=O)C=CCC(=O)OC + chlorine (ClCl) ⇌ C#CC(Cl)C(=O)C=CCC(=O)OC + hydrogen chloride (Cl)	chlorination of a saturated carbon	-1.039	-1.015
O=C1OCC1C(F)F + methane (C) ⇌ CC1COC1=O + FCF	exchange of groups with methane	0.239	0.162
O=C1OCC1C(F)F + chlorine (ClCl) ⇌ O=C1OCC1C(F)(F)Cl + hydrogen chloride (Cl)	chlorination of a saturated carbon	-1.227	-1.191